## Computed enthalpies of isomers of C5H10O4 (isolated molecules, 298.15 K, ±0.19 kcal/mol)

isomer	ΔH relative to the lowest isomer listed (kcal/mol)
C[C@H](O)[C@H](O)CC(=O)O	1.1
C[C@H](O)[C@@H](O)CC(=O)O	0.0